# Bond strengths, computed (gas phase, 298.15 K, some bonds left out, ±2 kJ/mol)

## NCC(CO)c1ccc([N+](=O)[O-])cc1

| bond | radicals formed | bond dissociation enthalpy (kJ/mol) |
| --- | --- | --- |
| C-C | [CH2]N + O=[N+]([O-])c1ccc([CH]CO)cc1 | 304.6 |
| C-C | NC[CH]c1ccc([N+](=O)[O-])cc1 + [CH2]O | 319.0 |
| C-N | amino radical ([NH2]) + [CH2]C(CO)c1ccc([N+](=O)[O-])cc1 | 366.8 |
| C-H | NC[C](CO)c1ccc([N+](=O)[O-])cc1 + hydrogen atom ([H]) | 372.6 |
| C-H | NCC([CH]O)c1ccc([N+](=O)[O-])cc1 + hydrogen atom ([H]) | 387.6 |
| C-H | N[CH]C(CO)c1ccc([N+](=O)[O-])cc1 + hydrogen atom ([H]) | 394.2 |
| C-O | [CH2]C(CN)c1ccc([N+](=O)[O-])cc1 + hydroxyl radical ([OH]) | 401.4 |
| N-H | [NH]CC(CO)c1ccc([N+](=O)[O-])cc1 + hydrogen atom ([H]) | 421.7 |
| C-C | NC[CH]CO + O=[N+]([O-])c1cc[c]cc1 | 435.8 |
| O-H | NCC(C[O])c1ccc([N+](=O)[O-])cc1 + hydrogen atom ([H]) | 446.5 |
| C-H | NCC(CO)c1[c]cc([N+](=O)[O-])cc1 + hydrogen atom ([H]) | 471.2 |
| C-H | NCC(CO)c1c[c]c([N+](=O)[O-])cc1 + hydrogen atom ([H]) | 482.3 |

## NCC(Cl)CO

| bond | radicals formed | bond dissociation enthalpy (kJ/mol) |
| --- | --- | --- |
| C-C | [CH2]N + OC[CH]Cl | 350.6 |
| C-N | amino radical ([NH2]) + [CH2]C(Cl)CO | 360.9 |
| C-Cl | NC[CH]CO + chlorine atom ([Cl]) | 362.1 |
| C-C | NC[CH]Cl + [CH2]O | 364.7 |
| C-H | NCC(Cl)[CH]O + hydrogen atom ([H]) | 372.6 |
| C-H | N[CH]C(Cl)CO + hydrogen atom ([H]) | 378.1 |
| C-O | [CH2]C(Cl)CN + hydroxyl radical ([OH]) | 397.7 |
| C-H | NC[C](Cl)CO + hydrogen atom ([H]) | 409.0 |
| N-H | [NH]CC(Cl)CO + hydrogen atom ([H]) | 421.0 |
| O-H | NCC(Cl)C[O] + hydrogen atom ([H]) | 444.0 |

## NCCC(CO)CC(=O)O

| bond | radicals formed | bond dissociation enthalpy (kJ/mol) |
| --- | --- | --- |
| C-C | [CH2]N + [CH2]C(CO)CC(=O)O | 353.1 |
| C-C | NCC[CH]CO + [CH2]C(=O)O | 358.0 |
| C-C | NCC[CH]CC(=O)O + [CH2]O | 363.3 |
| C-N | amino radical ([NH2]) + [CH2]CC(CO)CC(=O)O | 367.0 |
| C-C | [CH2]CN + O=C(O)C[CH]CO | 377.9 |
| C-H | N[CH]CC(CO)CC(=O)O + hydrogen atom ([H]) | 389.7 |
| C-H | NCC[C](CO)CC(=O)O + hydrogen atom ([H]) | 390.4 |
| C-C | [CH2]C(CO)CCN + O=[C]O | 390.8 |
| C-H | NCCC([CH]O)CC(=O)O + hydrogen atom ([H]) | 395.6 |
| C-H | NCCC([CH]C(=O)O)CO + hydrogen atom ([H]) | 399.2 |
| C-O | [CH2]C(CCN)CC(=O)O + hydroxyl radical ([OH]) | 406.2 |
| C-H | NC[CH]C(CO)CC(=O)O + hydrogen atom ([H]) | 414.9 |
| N-H | [NH]CCC(CO)CC(=O)O + hydrogen atom ([H]) | 422.7 |
| O-H | NCCC(C[O])CC(=O)O + hydrogen atom ([H]) | 447.4 |
| C-O | NCCC(CO)C[C]=O + hydroxyl radical ([OH]) | 457.0 |
| O-H | NCCC(CO)CC([O])=O + hydrogen atom ([H]) | 457.9 |